Calculated isomers (gas phase, 298.15 K, ±1.2 kJ/mol)

**C11H9N5O3S**

isomer                                    enthalpy above the lowest of these (kJ/mol)
NS(=O)(=O)c1cc2[nH]nc(/C=C/c3ccon3)c2cn1  0.0
NS(=O)(=O)c1cc2[nH]nc(/C=C\c3ccon3)c2cn1  17.5

**C18H27NO2S**

isomer                                                       enthalpy above the lowest of these (kJ/mol)
C#C[C@@](O)(CN(C=C)[C@@H]1C[C@H]2CCOC[C@H]2C1)[C@H]1CCCS1    0.0
C#C[C@@](O)(CN(C=C)[C@@H]1C[C@@H]2CCOC[C@H]2C1)[C@@H]1CCCS1  3.0
C#C[C@@](O)(CN(C=C)[C@@H]1C[C@@H]2CCOC[C@H]2C1)[C@H]1CCCS1   4.3
C#C[C@@](O)(CN(C=C)[C@@H]1C[C@H]2CCOC[C@H]2C1)[C@@H]1CCCS1   5.1

**C7H11F**

isomer                   enthalpy above the lowest of these (kJ/mol)
C[C@@H]1C[C@H]1/C=C/CF   0.0
C[C@@H]1C[C@@H]1/C=C/CF  2.9
C[C@@H]1C[C@H]1/C=C\CF   6.7
C[C@@H]1C[C@@H]1/C=C\CF  7.0

**C7H8N2O2**

isomer              enthalpy above the lowest of these (kJ/mol)
OC/C(=N\O)c1ccncc1  0.0
OC/C(=N/O)c1ccncc1  5.0

**C11H19BN2O3S**

isomer                                      enthalpy above the lowest of these (kJ/mol)
CCO[C@@H]1CC[C@@]2(B(O)O)CSCN[C@]2(C#N)C1   0.0
CCO[C@@H]1CC[C@]2(B(O)O)CSCN[C@@]2(C#N)C1   2.3
CCO[C@@H]1CC[C@@]2(B(O)O)CSCN[C@@]2(C#N)C1  11.1
CCO[C@@H]1CC[C@]2(B(O)O)CSCN[C@]2(C#N)C1    17.3

**C15H25ClFN5**

isomer                                                 enthalpy above the lowest of these (kJ/mol)
F[C@@H]1[C@@H]2CCCC[C@H]2N(CCCc2nn[nH]n2)CCC[C@H]1Cl   0.0
F[C@@H]1[C@H]2CCCC[C@@H]2N(CCCc2nn[nH]n2)CCC[C@@H]1Cl  3.9
F[C@@H]1[C@@H]2CCCC[C@H]2N(CCCc2nn[nH]n2)CCC[C@@H]1Cl  7.0
F[C@@H]1[C@@H]2CCCC[C@@H]2N(CCCc2nn[nH]n2)CCC[C@H]1Cl  23.2